Geometry, computed (gas phase, Å, at the energy minimum):

18
C4H8BNO4
O -0.8767 1.3944 -2.3898
H 1.3204 1.0735 -3.3652
O -1.8136 -0.0114 2.0781
H 2.2290 -0.4748 1.1603
O 1.1876 -0.0577 2.8379
H 0.9365 -1.6301 1.5045
H 0.5170 1.2628 0.6135
B 0.0746 0.5083 -1.9930
H 0.2697 -0.0519 3.1310
C -1.2050 -0.0511 1.0392
C -0.1452 -0.4193 -0.7366
H 0.2884 -1.4147 -0.8472
C 1.2071 -0.5679 1.5226
C 0.2485 0.2080 0.6401
H -2.2937 -1.0847 -0.4813
H -1.6585 1.3383 -1.8338
N -1.5450 -0.4575 -0.2296
O 1.2590 0.4360 -2.6505

Structure: O=C1N[C@@H](B(O)O)[C@@H]1CO